Bond strengths (calculated, gas phase, 298.15 K, machine-learned potential, ±0.5 kcal/mol)

O=C1CCC([N+](=O)[O-])CC1Br

{"bond": "C-Br", "radicals_formed": "O=C1[CH]CC([N+](=O)[O-])CC1 + [Br]", "bond_dissociation_enthalpy_kcal_per_mol": 60.7}
{"bond": "C-H", "radicals_formed": "O=C1[CH]CC([N+](=O)[O-])CC1Br + [H]", "bond_dissociation_enthalpy_kcal_per_mol": 94.3}
{"bond": "C-H", "radicals_formed": "O=C1C[CH]C([N+](=O)[O-])CC1Br + [H]", "bond_dissociation_enthalpy_kcal_per_mol": 100.4}
{"bond": "C-H", "radicals_formed": "O=C1CC[C]([N+](=O)[O-])CC1Br + [H]", "bond_dissociation_enthalpy_kcal_per_mol": 95.5}
{"bond": "C-H", "radicals_formed": "O=C1CCC([N+](=O)[O-])[CH]C1Br + [H]", "bond_dissociation_enthalpy_kcal_per_mol": 97.1}
{"bond": "C-H", "radicals_formed": "O=C1CCC([N+](=O)[O-])C[C]1Br + [H]", "bond_dissociation_enthalpy_kcal_per_mol": 89.2}
{"bond": "C-N", "radicals_formed": "O=C1CC[CH]CC1Br + O=[N+][O-]", "bond_dissociation_enthalpy_kcal_per_mol": 60.7}

O=C1CCC([N+](=O)[O-])CC1C(F)(F)F

{"bond": "C-C", "radicals_formed": "O=C1[CH]CC([N+](=O)[O-])CC1 + F[C](F)F", "bond_dissociation_enthalpy_kcal_per_mol": 88.1}
{"bond": "C-F", "radicals_formed": "O=C1CCC([N+](=O)[O-])CC1[C](F)F + [F]", "bond_dissociation_enthalpy_kcal_per_mol": 126.5}
{"bond": "C-H", "radicals_formed": "O=C1[CH]CC([N+](=O)[O-])CC1C(F)(F)F + [H]", "bond_dissociation_enthalpy_kcal_per_mol": 92.7}
{"bond": "C-H", "radicals_formed": "O=C1C[CH]C([N+](=O)[O-])CC1C(F)(F)F + [H]", "bond_dissociation_enthalpy_kcal_per_mol": 99.3}
{"bond": "C-H", "radicals_formed": "O=C1CC[C]([N+](=O)[O-])CC1C(F)(F)F + [H]", "bond_dissociation_enthalpy_kcal_per_mol": 96.2}
{"bond": "C-H", "radicals_formed": "O=C1CCC([N+](=O)[O-])[CH]C1C(F)(F)F + [H]", "bond_dissociation_enthalpy_kcal_per_mol": 99.7}
{"bond": "C-H", "radicals_formed": "O=C1CCC([N+](=O)[O-])C[C]1C(F)(F)F + [H]", "bond_dissociation_enthalpy_kcal_per_mol": 94.2}
{"bond": "C-N", "radicals_formed": "O=C1CC[CH]CC1C(F)(F)F + O=[N+][O-]", "bond_dissociation_enthalpy_kcal_per_mol": 60.7}

O=C1CCC([N+](=O)[O-])CC1C1CC1

{"bond": "C-C", "radicals_formed": "O=C1[CH]CC([N+](=O)[O-])CC1 + [CH]1CC1", "bond_dissociation_enthalpy_kcal_per_mol": 90.6}
{"bond": "C-H", "radicals_formed": "O=C1[CH]CC([N+](=O)[O-])CC1C1CC1 + [H]", "bond_dissociation_enthalpy_kcal_per_mol": 92.8}
{"bond": "C-H", "radicals_formed": "O=C1C[CH]C([N+](=O)[O-])CC1C1CC1 + [H]", "bond_dissociation_enthalpy_kcal_per_mol": 98.6}
{"bond": "C-H", "radicals_formed": "O=C1CC[C]([N+](=O)[O-])CC1C1CC1 + [H]", "bond_dissociation_enthalpy_kcal_per_mol": 95.4}
{"bond": "C-H", "radicals_formed": "O=C1CCC([N+](=O)[O-])[CH]C1C1CC1 + [H]", "bond_dissociation_enthalpy_kcal_per_mol": 99.1}
{"bond": "C-H", "radicals_formed": "O=C1CCC([N+](=O)[O-])C[C]1C1CC1 + [H]", "bond_dissociation_enthalpy_kcal_per_mol": 85.8}
{"bond": "C-H", "radicals_formed": "O=C1CCC([N+](=O)[O-])CC1[C]1CC1 + [H]", "bond_dissociation_enthalpy_kcal_per_mol": 106.8}
{"bond": "C-H", "radicals_formed": "O=C1CCC([N+](=O)[O-])CC1C1[CH]C1 + [H]", "bond_dissociation_enthalpy_kcal_per_mol": 109.3}
{"bond": "C-N", "radicals_formed": "O=C1CC[CH]CC1C1CC1 + O=[N+][O-]", "bond_dissociation_enthalpy_kcal_per_mol": 61.8}

O=C1CCC([N+](=O)[O-])CC1Cc1ccccc1

{"bond": "C-C", "radicals_formed": "O=C1[CH]CC([N+](=O)[O-])CC1 + [CH2]c1ccccc1", "bond_dissociation_enthalpy_kcal_per_mol": 70.0}
{"bond": "C-C", "radicals_formed": "[CH2]C1CC([N+](=O)[O-])CCC1=O + [c]1ccccc1", "bond_dissociation_enthalpy_kcal_per_mol": 103.6}
{"bond": "C-H", "radicals_formed": "O=C1[CH]CC([N+](=O)[O-])CC1Cc1ccccc1 + [H]", "bond_dissociation_enthalpy_kcal_per_mol": 91.8}
{"bond": "C-H", "radicals_formed": "O=C1C[CH]C([N+](=O)[O-])CC1Cc1ccccc1 + [H]", "bond_dissociation_enthalpy_kcal_per_mol": 99.6}
{"bond": "C-H", "radicals_formed": "O=C1CC[C]([N+](=O)[O-])CC1Cc1ccccc1 + [H]", "bond_dissociation_enthalpy_kcal_per_mol": 95.5}
{"bond": "C-H", "radicals_formed": "O=C1CCC([N+](=O)[O-])[CH]C1Cc1ccccc1 + [H]", "bond_dissociation_enthalpy_kcal_per_mol": 99.0}
{"bond": "C-H", "radicals_formed": "O=C1CCC([N+](=O)[O-])C[C]1Cc1ccccc1 + [H]", "bond_dissociation_enthalpy_kcal_per_mol": 87.3}
{"bond": "C-H", "radicals_formed": "O=C1CCC([N+](=O)[O-])CC1[CH]c1ccccc1 + [H]", "bond_dissociation_enthalpy_kcal_per_mol": 89.2}
{"bond": "C-H", "radicals_formed": "O=C1CCC([N+](=O)[O-])CC1Cc1[c]cccc1 + [H]", "bond_dissociation_enthalpy_kcal_per_mol": 112.3}
{"bond": "C-H", "radicals_formed": "O=C1CCC([N+](=O)[O-])CC1Cc1c[c]ccc1 + [H]", "bond_dissociation_enthalpy_kcal_per_mol": 112.7}
{"bond": "C-H", "radicals_formed": "O=C1CCC([N+](=O)[O-])CC1Cc1cc[c]cc1 + [H]", "bond_dissociation_enthalpy_kcal_per_mol": 113.1}
{"bond": "C-N", "radicals_formed": "O=C1CC[CH]CC1Cc1ccccc1 + O=[N+][O-]", "bond_dissociation_enthalpy_kcal_per_mol": 61.4}

O=C1CCC([N+](=O)[O-])CC1F

{"bond": "C-F", "radicals_formed": "O=C1[CH]CC([N+](=O)[O-])CC1 + [F]", "bond_dissociation_enthalpy_kcal_per_mol": 102.3}
{"bond": "C-H", "radicals_formed": "O=C1[CH]CC([N+](=O)[O-])CC1F + [H]", "bond_dissociation_enthalpy_kcal_per_mol": 93.8}
{"bond": "C-H", "radicals_formed": "O=C1C[CH]C([N+](=O)[O-])CC1F + [H]", "bond_dissociation_enthalpy_kcal_per_mol": 99.6}
{"bond": "C-H", "radicals_formed": "O=C1CC[C]([N+](=O)[O-])CC1F + [H]", "bond_dissociation_enthalpy_kcal_per_mol": 95.1}
{"bond": "C-H", "radicals_formed": "O=C1CCC([N+](=O)[O-])[CH]C1F + [H]", "bond_dissociation_enthalpy_kcal_per_mol": 100.2}
{"bond": "C-H", "radicals_formed": "O=C1CCC([N+](=O)[O-])C[C]1F + [H]", "bond_dissociation_enthalpy_kcal_per_mol": 88.7}
{"bond": "C-N", "radicals_formed": "O=C1CC[CH]CC1F + O=[N+][O-]", "bond_dissociation_enthalpy_kcal_per_mol": 60.7}

O=C1CCC([N+](=O)[O-])CC1O

{"bond": "C-O", "radicals_formed": "O=C1[CH]CC([N+](=O)[O-])CC1 + [OH]", "bond_dissociation_enthalpy_kcal_per_mol": 88.9}
{"bond": "C-H", "radicals_formed": "O=C1[CH]CC([N+](=O)[O-])CC1O + [H]", "bond_dissociation_enthalpy_kcal_per_mol": 92.5}
{"bond": "C-H", "radicals_formed": "O=C1C[CH]C([N+](=O)[O-])CC1O + [H]", "bond_dissociation_enthalpy_kcal_per_mol": 98.4}
{"bond": "C-H", "radicals_formed": "O=C1CC[C]([N+](=O)[O-])CC1O + [H]", "bond_dissociation_enthalpy_kcal_per_mol": 98.5}
{"bond": "C-H", "radicals_formed": "O=C1CCC([N+](=O)[O-])[CH]C1O + [H]", "bond_dissociation_enthalpy_kcal_per_mol": 99.4}
{"bond": "C-H", "radicals_formed": "O=C1CCC([N+](=O)[O-])C[C]1O + [H]", "bond_dissociation_enthalpy_kcal_per_mol": 77.9}
{"bond": "O-H", "radicals_formed": "[O]C1CC([N+](=O)[O-])CCC1=O + [H]", "bond_dissociation_enthalpy_kcal_per_mol": 107.7}
{"bond": "C-N", "radicals_formed": "O=C1CC[CH]CC1O + O=[N+][O-]", "bond_dissociation_enthalpy_kcal_per_mol": 60.1}

O=C1CCC([N+](=O)[O-])CC1S

{"bond": "C-S", "radicals_formed": "O=C1[CH]CC([N+](=O)[O-])CC1 + [SH]", "bond_dissociation_enthalpy_kcal_per_mol": 65.6}
{"bond": "C-H", "radicals_formed": "O=C1[CH]CC([N+](=O)[O-])CC1S + [H]", "bond_dissociation_enthalpy_kcal_per_mol": 92.1}
{"bond": "C-H", "radicals_formed": "O=C1C[CH]C([N+](=O)[O-])CC1S + [H]", "bond_dissociation_enthalpy_kcal_per_mol": 98.8}
{"bond": "C-H", "radicals_formed": "O=C1CC[C]([N+](=O)[O-])CC1S + [H]", "bond_dissociation_enthalpy_kcal_per_mol": 95.5}
{"bond": "C-H", "radicals_formed": "O=C1CCC([N+](=O)[O-])[CH]C1S + [H]", "bond_dissociation_enthalpy_kcal_per_mol": 99.6}
{"bond": "C-H", "radicals_formed": "O=C1CCC([N+](=O)[O-])C[C]1S + [H]", "bond_dissociation_enthalpy_kcal_per_mol": 79.6}
{"bond": "S-H", "radicals_formed": "O=C1CCC([N+](=O)[O-])CC1[S] + [H]", "bond_dissociation_enthalpy_kcal_per_mol": 88.2}
{"bond": "C-N", "radicals_formed": "O=C1CC[CH]CC1S + O=[N+][O-]", "bond_dissociation_enthalpy_kcal_per_mol": 60.8}

O=C1CCC([N+](=O)[O-])CC1c1ccccc1

{"bond": "C-C", "radicals_formed": "O=C1[CH]CC([N+](=O)[O-])CC1 + [c]1ccccc1", "bond_dissociation_enthalpy_kcal_per_mol": 93.0}
{"bond": "C-H", "radicals_formed": "O=C1[CH]CC([N+](=O)[O-])CC1c1ccccc1 + [H]", "bond_dissociation_enthalpy_kcal_per_mol": 91.9}
{"bond": "C-H", "radicals_formed": "O=C1C[CH]C([N+](=O)[O-])CC1c1ccccc1 + [H]", "bond_dissociation_enthalpy_kcal_per_mol": 100.2}
{"bond": "C-H", "radicals_formed": "O=C1CC[C]([N+](=O)[O-])CC1c1ccccc1 + [H]", "bond_dissociation_enthalpy_kcal_per_mol": 93.5}
{"bond": "C-H", "radicals_formed": "O=C1CCC([N+](=O)[O-])[CH]C1c1ccccc1 + [H]", "bond_dissociation_enthalpy_kcal_per_mol": 98.5}
{"bond": "C-H", "radicals_formed": "O=C1CCC([N+](=O)[O-])C[C]1c1ccccc1 + [H]", "bond_dissociation_enthalpy_kcal_per_mol": 83.6}
{"bond": "C-H", "radicals_formed": "O=C1CCC([N+](=O)[O-])CC1c1[c]cccc1 + [H]", "bond_dissociation_enthalpy_kcal_per_mol": 111.5}
{"bond": "C-H", "radicals_formed": "O=C1CCC([N+](=O)[O-])CC1c1c[c]ccc1 + [H]", "bond_dissociation_enthalpy_kcal_per_mol": 112.8}
{"bond": "C-H", "radicals_formed": "O=C1CCC([N+](=O)[O-])CC1c1cc[c]cc1 + [H]", "bond_dissociation_enthalpy_kcal_per_mol": 113.2}
{"bond": "C-N", "radicals_formed": "O=C1CC[CH]CC1c1ccccc1 + O=[N+][O-]", "bond_dissociation_enthalpy_kcal_per_mol": 61.2}